**Computed vibrations of FC(F)(F)c1cc[nH]n1, C4H3F3N2 (gas phase, harmonic)**

Frequencies (harmonic, cm-1): 7, 152, 188, 378, 397, 415, 559, 567, 588, 669, 744, 755, 780, 879, 948, 970, 1066, 1101, 1174, 1197, 1201, 1243, 1350, 1416, 1493, 1527, 1579, 3276, 3295, 3680
Zero-point energy: 48.0 kcal/mol
Entropy at 298.15 K (vibrations below 60 cm^-1 counted as 60): 355.1 J/(mol K)
Rotational constants (GHz): 3.577, 1.223, 1.082